**Calculated geometry of COC(=O)/C(Cc1ccc(C(F)(F)F)cc1)=N\O, C11H10F3NO3 (isolated molecules, Å, at the energy minimum)**

28
COC(=O)/C(Cc1ccc(C(F)(F)F)cc1)=N\O
O -0.3671 -0.1661 2.4870
F 2.2422 -3.0586 -2.7101
N -3.0760 0.6161 1.4480
H 2.7140 0.7140 -1.7305
C 1.4041 -0.9341 -2.1398
F 3.6800 -1.5111 -2.2819
H 0.9380 2.0873 -0.6911
H -0.1172 -2.4220 -2.4166
C 0.7050 1.1041 -1.0776
H -1.8893 -1.0473 -1.3766
C -0.5967 0.6181 -0.9793
C -1.6744 1.4328 -0.3075
C 2.4727 -1.7453 -2.8086
H 0.6114 0.4523 4.2099
H 0.9572 -1.1929 3.6043
F 2.5613 -1.4641 -4.1173
C 1.7055 0.3338 -1.6579
H -2.6190 1.3527 -0.8424
C -1.9003 0.9683 1.1010
H 1.6478 0.2384 2.7861
H -1.3777 2.4819 -0.2786
H -4.0697 0.0522 2.9095
O -0.1209 2.0556 2.2331
O -3.1389 0.2561 2.7957
C 0.1090 -1.4335 -2.0452
C -0.7120 1.0275 2.0191
C -0.8834 -0.6580 -1.4631
C 0.7947 -0.1580 3.3302

Rotational constants (GHz): 0.838, 0.199, 0.188